## Isomers of C14H21BrClN5O2S (calculated, isolated molecules, 298.15 K, from a machine-learned potential, ±0.3 kcal/mol)

isomer	enthalpy above the lowest of these (kcal/mol)
NC[C@H]1C[C@H](Cl)CN[C@@]2(Br)CSC[C@H]2[C@@H]1OC(=O)Cc1nnc[nH]1	0.0
NC[C@H]1C[C@H](Cl)CN[C@]2(Br)CSC[C@H]2[C@@H]1OC(=O)Cc1nnc[nH]1	3.7
NC[C@H]1C[C@H](Cl)CN[C@]2(Br)CSC[C@@H]2[C@H]1OC(=O)Cc1nnc[nH]1	0.4
NC[C@H]1C[C@@H](Cl)CN[C@]2(Br)CSC[C@H]2[C@H]1OC(=O)Cc1nnc[nH]1	3.2